Isomers, computed (gas phase, 298.15 K):

C9H14O (±0.2 kcal/mol)

| isomer | enthalpy above the lowest of these (kcal/mol) |
| --- | --- |
| C=CC[C@@H](O)/C=C\C1CC1 | 1.3 |
| C=CC[C@@H](O)/C=C/C1CC1 | 0.0 |

C14H18O3 (±0.7 kcal/mol)

| isomer | enthalpy above the lowest of these (kcal/mol) |
| --- | --- |
| COc1ccc(CC(=O)[C@@H](O)C2CCC2)cc1 | 33.2 |
| COc1ccc([C@@H](CC2CC2)OC(C)=O)cc1 | 25.0 |
| CC(C)(C)C(=O)/C=C/[C@@H](O)Oc1ccccc1 | 21.4 |
| C=CCC[C@@H](OC(C)=O)c1ccc(OC)cc1 | 19.3 |
| CC(=O)O[C@@H](CC1CCC1)Oc1ccccc1 | 17.7 |
| C=C(C)[C@@H](Cc1ccc(OC)cc1)OC(C)=O | 16.0 |
| C=C(C)C[C@@H](OC(C)=O)c1ccc(OC)cc1 | 15.7 |
| CC(=O)C[C@@H](O)CC(=O)CCc1ccccc1 | 0.0 |

C12H16BF2N3O5 (±0.3 kcal/mol)

| isomer | enthalpy above the lowest of these (kcal/mol) |
| --- | --- |
| C[C@@](N)(CO)OB(O)c1cc2c(c(C(F)F)c1)C[C@H]([N+](=O)[O-])N2 | 0.2 |
| C[C@@](N)(CO)OB(O)c1cc2c(c(C(F)F)c1)C[C@@H]([N+](=O)[O-])N2 | 0.0 |

C13H17F2NS (±0.7 kcal/mol)

| isomer | enthalpy above the lowest of these (kcal/mol) |
| --- | --- |
| FC(F)c1ccccc1N[C@@H]1CCCCSC1 | 11.6 |
| FC(F)[C@@]12CCCC[C@@H]1c1ncsc1CCC2 | 0.0 |